Calculated bonds broken and formed (gas phase, 298.15 K, bond dissociation enthalpies in kJ/mol, from a machine-learned potential, ±1.9 kJ/mol)

NC1CCOCC1 + hydrogen fluoride, F → NF + C1CCOCC1
Broken: N-C in NC1CCOCC1 362.4, F-H in hydrogen fluoride, F 570.3
Formed: N-F in NF 291.8, C-H in C1CCOCC1 414.4
ΔH = 932.7 - 706.2 = 226.5 kJ/mol